Geometry and vibrations, computed (gas phase, Å, at the energy minimum)

**CC(=O)NC/N=C/c1ccccc1, C10H12N2O**

Vibrational wavenumbers, cm⁻¹: 21, 30, 42, 65, 98, 136, 158, 265, 294, 338, 397, 411, 439, 458, 494, 556, 617, 626, 653, 677, 705, 770, 858, 864, 878, 937, 992, 996, 1006, 1012, 1017, 1044, 1049, 1060, 1100, 1114, 1140, 1173, 1191, 1251, 1273, 1306, 1331, 1352, 1398, 1406, 1420, 1481, 1486, 1493, 1496, 1531, 1545, 1629, 1652, 1696, 1751, 3041, 3044, 3059, 3115, 3145, 3148, 3175, 3184, 3195, 3206, 3211, 3654
Zero-point energy: 540.4 kJ/mol
Entropy at 298.15 K (vibrations below 60 cm^-1 counted as 60): 471.3 J/(mol K)
Rotational constants (GHz): 1.878, 0.342, 0.330

25
C10H12N2O
C -2.809 -3.181 0.110
C 0.952 3.541 -1.267
C 0.961 2.153 -1.350
O -1.209 -2.277 -1.417
H -3.147 -3.933 -0.599
C 0.848 -2.282 0.400
H 1.113 -2.488 -0.639
H 0.996 4.137 -2.167
C 0.886 4.158 -0.024
H 1.000 -0.488 -1.332
N 0.841 -0.858 0.695
C -1.436 -2.718 -0.305
H 1.560 -2.769 1.062
H 0.775 3.867 2.102
H 0.795 1.386 1.941
H 0.881 5.236 0.045
N -0.455 -2.854 0.635
H -2.836 -3.596 1.115
C 0.923 -0.088 -0.316
H -0.729 -3.039 1.583
H -3.491 -2.336 0.049
H 1.010 1.666 -2.316
C 0.838 2.001 1.054
C 0.827 3.385 1.136
C 0.906 1.376 -0.194

**CC(=O)NC/N=C\c1ccccc1, C10H12N2O**

Vibrational wavenumbers, cm⁻¹: 36, 40, 46, 76, 87, 121, 187, 238, 315, 356, 401, 411, 459, 473, 494, 582, 625, 627, 639, 694, 717, 764, 846, 870, 875, 933, 964, 989, 1001, 1007, 1015, 1027, 1051, 1059, 1105, 1112, 1151, 1174, 1208, 1221, 1281, 1304, 1318, 1368, 1399, 1408, 1414, 1478, 1482, 1494, 1497, 1532, 1558, 1626, 1650, 1697, 1749, 3057, 3066, 3090, 3135, 3143, 3160, 3172, 3182, 3189, 3198, 3208, 3647
Zero-point energy: 541.3 kJ/mol
Entropy at 298.15 K (vibrations below 60 cm^-1 counted as 60): 468.8 J/(mol K)
Rotational constants (GHz): 1.806, 0.421, 0.360

25
C10H12N2O
C 1.365 -0.603 -0.833
C 2.392 -0.632 1.384
N 2.508 -0.752 0.032
C -3.810 -0.052 -0.197
H 4.554 -0.429 1.532
H 0.076 2.368 -1.648
O 1.313 -0.555 1.947
C -1.486 0.249 0.388
C -1.245 0.827 -0.860
H -4.385 0.654 -2.143
H -0.679 0.144 1.102
H 0.503 -1.011 -0.314
C -2.303 0.987 -1.758
H -4.802 -0.396 0.060
C -2.767 -0.186 0.713
H 3.821 -1.674 2.553
N 1.230 0.787 -1.249
H -2.122 1.459 -2.716
C 3.691 -0.672 2.149
C 0.088 1.350 -1.259
H -2.947 -0.629 1.682
H 3.625 0.022 2.981
C -3.577 0.537 -1.435
H 1.544 -1.184 -1.738
H 3.415 -0.607 -0.373

**CC(=O)NC/N=C/c1ccncc1, C9H11N3O**

Vibrational wavenumbers, cm⁻¹: 25, 30, 43, 68, 98, 136, 159, 263, 290, 338, 385, 396, 438, 456, 508, 559, 618, 650, 674, 680, 753, 830, 862, 885, 894, 978, 994, 1006, 1008, 1008, 1046, 1060, 1084, 1102, 1114, 1141, 1231, 1252, 1264, 1274, 1307, 1355, 1398, 1406, 1419, 1443, 1481, 1493, 1496, 1530, 1544, 1607, 1647, 1699, 1751, 3047, 3053, 3059, 3120, 3146, 3149, 3174, 3178, 3193, 3216, 3653
Zero-point energy: 509.4 kJ/mol
Entropy at 298.15 K (vibrations below 60 cm^-1 counted as 60): 469.8 J/(mol K)
Rotational constants (GHz): 1.906, 0.343, 0.331

24
C9H11N3O
H 4.264 -1.627 -0.940
H 1.030 1.663 -2.508
N -2.258 -0.653 1.424
H 3.444 1.772 -3.087
C 3.519 -0.915 -1.269
H -0.820 0.548 -1.404
H -2.555 -0.375 -0.589
H 1.878 -1.885 -0.263
C -2.034 -1.076 0.066
H -2.449 -2.073 -0.058
C 1.263 -0.129 -1.336
O -2.079 1.535 0.887
H -2.143 -1.327 2.159
C 2.194 -1.065 -0.890
N 3.967 0.081 -2.045
C 1.715 0.911 -2.140
C -2.179 0.673 1.742
H -3.081 1.687 3.370
H -2.386 0.123 3.839
H -1.336 1.513 3.496
C -0.163 -0.219 -0.984
C 3.067 0.972 -2.463
C -2.252 1.001 3.211
N -0.606 -1.133 -0.218